Conformers (calculated, gas phase, atoms numbered as in the SMILES, hydrogens last, ±0.4 kJ/mol)

O=[N+]([O-])CSCC(F)(F)F:

conformer: shape | relative energy (kJ/mol)
- 1: O1-N2-C4-S5 -80°; N2-C4-S5-C6 76°; C4-S5-C6-C7 83°; S5-C6-C7-F8 -61° | 0.00
- 2: O1-N2-C4-S5 -83°; N2-C4-S5-C6 -67°; C4-S5-C6-C7 111°; S5-C6-C7-F8 61° | 9.67
- 3: O1-N2-C4-S5 75°; N2-C4-S5-C6 -74°; C4-S5-C6-C7 -158°; S5-C6-C7-F8 -56° | 9.78
- 4: O1-N2-C4-S5 151°; N2-C4-S5-C6 -89°; C4-S5-C6-C7 78°; S5-C6-C7-F8 58° | 9.92

O=[N+]([O-])CSCCO:

- 1: O1-N2-C4-S5 92°; N2-C4-S5-C6 64°; C4-S5-C6-C7 66°; S5-C6-C7-O8 -65°; C6-C7-O8-H15 -47°; hydrogen bond O8-H···O3 2.23 Å | 0.00
- 2: O1-N2-C4-S5 108°; N2-C4-S5-C6 110°; C4-S5-C6-C7 -71°; S5-C6-C7-O8 74°; C6-C7-O8-H15 -86°; hydrogen bond O8-H···O3 1.88 Å | 1.17
- 3: O1-N2-C4-S5 -11°; N2-C4-S5-C6 -85°; C4-S5-C6-C7 63°; S5-C6-C7-O8 -76°; C6-C7-O8-H15 163° | 3.57
- 4: O1-N2-C4-S5 98°; N2-C4-S5-C6 -70°; C4-S5-C6-C7 95°; S5-C6-C7-O8 59°; C6-C7-O8-H15 -69° | 5.28
- 5: O1-N2-C4-S5 84°; N2-C4-S5-C6 -81°; C4-S5-C6-C7 -95°; S5-C6-C7-O8 56°; C6-C7-O8-H15 -75° | 5.53

O=[N+]([O-])CSCCl:

- 1: O1-N2-C4-S5 -106°; N2-C4-S5-C6 -78°; C4-S5-C6-Cl7 -65° | 0.00
- 2: O1-N2-C4-S5 -138°; N2-C4-S5-C6 83°; C4-S5-C6-Cl7 -69° | 11.34
- 3: O1-N2-C4-S5 -103°; N2-C4-S5-C6 -75°; C4-S5-C6-Cl7 -169° | 12.70

O=[N+]([O-])CSC[SiH3]:

- 1: O1-N2-C4-S5 -82°; N2-C4-S5-C6 75°; C4-S5-C6-Si7 179° | 0.00
- 2: O1-N2-C4-S5 -83°; N2-C4-S5-C6 73°; C4-S5-C6-Si7 73° | 0.26
- 3: O1-N2-C4-S5 -90°; N2-C4-S5-C6 68°; C4-S5-C6-Si7 -108° | 5.28
- 4: O1-N2-C4-S5 -88°; N2-C4-S5-C6 -180°; C4-S5-C6-Si7 -180° | 19.61
- 5: O1-N2-C4-S5 -87°; N2-C4-S5-C6 -175°; C4-S5-C6-Si7 -78° | 22.73

O=[N+]([O-])CSCc1ccccc1:

- 1: O1-N2-C4-S5 103°; N2-C4-S5-C6 78°; C4-S5-C6-C7 57°; S5-C6-C7-C8 71° | 0.00
- 2: O1-N2-C4-S5 94°; N2-C4-S5-C6 76°; C4-S5-C6-C7 179°; S5-C6-C7-C8 -87° | 9.27
- 3: O1-N2-C4-S5 -29°; N2-C4-S5-C6 -81°; C4-S5-C6-C7 62°; S5-C6-C7-C8 -107° | 10.80
- 4: O1-N2-C4-S5 140°; N2-C4-S5-C6 -158°; C4-S5-C6-C7 -57°; S5-C6-C7-C8 -63° | 22.33

O=[N+]([O-])CSCc1cccs1:

- 1: O1-N2-C4-S5 -76°; N2-C4-S5-C6 77°; C4-S5-C6-C7 56°; S5-C6-C7-C8 -106° | 0.00
- 2: O1-N2-C4-S5 -114°; N2-C4-S5-C6 -78°; C4-S5-C6-C7 -54°; S5-C6-C7-C8 -68° | 4.61
- 3: O1-N2-C4-S5 -96°; N2-C4-S5-C6 -75°; C4-S5-C6-C7 -176°; S5-C6-C7-C8 -102° | 10.93
- 4: O1-N2-C4-S5 -140°; N2-C4-S5-C6 86°; C4-S5-C6-C7 -53°; S5-C6-C7-C8 -55° | 12.24